Calculated positions (Å), displacements from the relaxed shape (Å), forces (eV/Å, ±0.009) and work on the way back, half of force times distance (eV), distorted molecules. Atoms in the order of the SMILES, hydrogens last

COc1ccc(/C=C\C(=O)OC[C@H]2CO2)cc1

31
positions, displacements, forces, work
C 1.000 5.487 0.513 0.160 0.044 -0.004 -8.828 0.728 3.650 0.698
O -0.279 5.117 -0.284 0.040 0.005 -0.056 1.813 2.055 1.241 -0.007
C -0.599 3.847 -0.249 0.028 0.049 0.088 -4.916 1.813 -4.379 0.217
C -1.779 3.521 -1.083 -0.016 0.022 0.008 -1.697 5.125 0.369 -0.071
C -2.203 2.270 -1.230 -0.054 0.085 0.024 3.487 -0.567 2.025 0.094
C -1.425 1.198 -0.697 0.004 0.076 -0.018 -1.955 -0.749 -1.387 0.020
C -1.999 -0.112 -0.977 -0.048 0.105 -0.043 0.513 -4.228 0.083 0.236
C -1.601 -1.565 -0.665 -0.001 -0.087 -0.065 -2.703 6.850 -1.648 0.243
C -0.570 -1.917 0.179 -0.093 0.063 -0.022 7.203 -5.920 4.462 0.571
O 0.525 -1.568 0.773 0.118 -0.211 0.027 -3.852 2.758 -2.433 0.551
O -0.577 -3.397 0.390 -0.026 -0.068 0.127 -2.634 1.382 -1.853 0.130
C 0.567 -4.091 1.071 0.085 -0.127 0.046 1.905 12.992 -1.438 0.777
C 1.805 -3.727 0.169 0.054 0.355 -0.074 -4.464 -21.988 9.266 4.366
C 2.674 -5.232 0.584 0.055 0.007 0.138 1.604 5.738 -7.558 0.457
O 1.692 -5.380 -0.668 -0.100 -0.238 0.045 2.969 3.221 2.007 0.487
C -0.314 1.524 -0.025 -0.018 0.081 -0.099 1.314 -2.334 2.126 0.212
C -0.005 2.832 0.278 -0.109 0.068 0.034 4.510 -2.086 3.148 0.263
H 1.667 5.025 0.042 -0.065 0.022 -0.026 5.975 -3.684 -3.219 0.193
H 0.687 5.089 1.532 -0.064 -0.022 -0.020 1.315 0.817 -1.045 0.041
H 1.035 6.529 0.451 0.122 0.005 -0.036 0.119 1.390 0.044 -0.010
H -2.536 4.490 -1.409 -0.215 0.181 0.129 2.579 -2.856 0.646 0.494
H -2.907 1.904 -1.813 0.124 -0.062 0.030 -3.909 -0.505 -2.609 0.266
H -2.953 -0.015 -1.602 -0.107 0.169 -0.055 1.443 -0.543 0.950 0.149
H -2.283 -2.308 -1.042 -0.050 -0.038 -0.067 0.210 -0.209 0.172 0.007
H -0.017 -4.843 1.289 -0.114 0.112 0.041 -1.006 -5.253 1.172 0.213
H 0.692 -3.194 1.899 0.039 0.210 -0.045 0.024 -2.957 -0.707 0.294
H 2.015 -2.977 -0.227 -0.175 0.175 -0.129 3.598 11.421 -6.496 -1.104
H 3.878 -5.144 0.324 0.197 0.001 0.059 -3.440 -0.726 0.764 0.317
H 2.230 -5.928 1.144 -0.091 0.076 -0.009 -0.889 -1.926 3.302 0.048
H 0.235 0.663 0.403 -0.044 0.009 -0.126 0.074 0.882 -0.118 -0.010
H 0.842 3.061 0.953 -0.144 0.092 0.121 -0.360 -0.642 -0.539 0.036

Sum of the work: 10.177 eV. Energy above the relaxed shape: 11.140 eV

O=C(O)C[C@H](N[C@H]1CO1)C(=O)O

21
positions, displacements, forces, work
O -1.760 1.767 0.170 -0.014 -0.143 -0.123 -7.545 -1.347 18.026 0.959
C -1.399 1.940 -0.806 -0.061 0.004 0.036 7.727 1.521 -18.755 0.570
O -1.691 2.942 -1.730 0.015 0.066 -0.006 -0.276 0.065 0.998 0.003
C -0.435 0.881 -1.444 -0.024 -0.042 0.013 -0.737 3.749 -3.196 0.091
C 0.245 0.188 -0.382 -0.081 0.073 0.018 4.363 -2.683 -1.796 0.291
N -0.605 -0.654 0.358 0.009 0.024 -0.014 -4.012 2.436 2.822 0.009
C -0.322 -1.822 0.950 -0.057 0.051 -0.045 3.651 -1.123 -1.456 0.100
C 0.863 -2.648 0.639 0.000 0.064 0.021 -0.200 -1.682 -3.904 0.095
O 1.009 -1.899 1.698 0.069 0.054 -0.146 -0.257 2.373 5.411 0.340
C 1.346 1.102 0.347 0.117 0.037 -0.067 -4.704 -3.087 -0.340 0.321
O 1.472 2.201 -0.037 0.020 0.016 -0.075 1.550 2.813 -0.813 -0.068
O 1.786 0.584 1.426 0.007 0.006 -0.096 1.292 -2.059 3.341 0.162
H -2.239 3.632 -1.310 0.065 0.159 -0.056 0.212 -0.484 -0.112 0.028
H -1.093 0.255 -2.103 -0.080 0.003 -0.033 0.890 0.278 0.627 0.046
H 0.382 1.427 -2.090 0.095 -0.019 0.013 -1.872 -1.023 1.037 0.072
H 0.931 -0.488 -1.084 -0.066 0.082 -0.163 -1.033 0.610 1.828 0.090
H -1.318 -0.100 1.028 -0.084 -0.005 0.113 2.275 -1.338 -2.384 0.227
H -1.101 -2.320 1.380 0.008 0.027 -0.095 -1.741 -0.896 1.551 0.093
H 1.510 -2.326 -0.158 -0.040 0.068 -0.004 0.025 -0.222 -0.748 0.007
H 0.891 -3.725 0.787 0.092 0.057 0.027 -0.300 -0.047 -0.002 0.015
H 1.458 -0.381 1.788 -0.058 -0.027 0.108 0.690 2.146 -2.136 0.164

Sum of the work: 3.614 eV. Energy above the relaxed shape: 3.470 eV